# Proton affinities, computed (isolated molecules, 298.15 K, from a machine-learned potential, ±0.6 kcal/mol)

## O=Cc1nncnc1Cl

ion formed: atom | proton affinity (kcal/mol)
- O=Cc1n[nH+]cnc1Cl: N | 200.7
- O=Cc1[nH+]ncnc1Cl: N | 199.9
- O=Cc1nnc[nH+]c1Cl: N | 189.9
- [OH+]=Cc1nncnc1Cl: O | 182.2

## O=C(O)c1cc(Cl)no1

- O=C(O)c1cc(Cl)[nH+]o1: N | 194.2
- OC(=[OH+])c1cc(Cl)no1: O | 183.9
- O=C([OH2+])c1cc(Cl)no1: O | 163.0

## CC(C)(C)C(N)(O)CCc1ccccc1

- CC(C)(C)C([NH3+])(O)CCc1ccccc1: N | 230.5

## CSc1coc(-c2ccccc2)n1

- CSc1coc(-c2ccccc2)[nH+]1: N | 221.1
- C[SH+]c1coc(-c2ccccc2)n1: S | 200.3

## CN(C)c1ccnc(C=O)c1

- CN(C)c1cc[nH+]c(C=O)c1: N | 235.3
- C[NH+](C)c1ccnc(C=O)c1: N | 211.4
- CN(C)c1ccnc(C=[OH+])c1: O | 210.9

## O=C(O)CNC(=O)OCc1ccccc1

- O=C(O)CNC(=[OH+])OCc1ccccc1: O | 214.2

## CC(Oc1nnnn1C)C(C)(C)C

- CC(Oc1n[nH+]nn1C)C(C)(C)C: N | 217.6
- CC(Oc1[nH+]nnn1C)C(C)(C)C: N | 217.3
- CC(Oc1nn[nH+]n1C)C(C)(C)C: N | 204.7
- CC([OH+]c1nnnn1C)C(C)(C)C: O | 175.4